# Calculated bond dissociation enthalpies (gas phase, 298.15 K, machine-learned potential, ±0.6 kcal/mol)

## C=C(C)C(N)Cc1ccc(C(F)(F)F)cc1

bond	radicals formed	bond dissociation enthalpy (kcal/mol)
C-F	C=C(C)C(N)Cc1ccc([C](F)F)cc1 + [F] (fluorine atom)	119.6
C-H	C=C(C)C(N)Cc1c[c]c(C(F)(F)F)cc1 + [H] (hydrogen atom)	114.0
C-H	C=C(C)C(N)Cc1[c]cc(C(F)(F)F)cc1 + [H] (hydrogen atom)	113.4
C-H	[CH]=C(C)C(N)Cc1ccc(C(F)(F)F)cc1 + [H] (hydrogen atom)	112.1
C-C	C=C(C)C(N)Cc1cc[c]cc1 + F[C](F)F	110.9
C-C	[CH2]C(N)C(=C)C + FC(F)(F)c1cc[c]cc1	104.9
N-H	C=C(C)C([NH])Cc1ccc(C(F)(F)F)cc1 + [H] (hydrogen atom)	101.6
C-C	C=[C]C(N)Cc1ccc(C(F)(F)F)cc1 + [CH3] (methyl radical)	99.2
C-C	C=[C]C + N[CH]Cc1ccc(C(F)(F)F)cc1	91.5
C-H	C=C(C)C(N)[CH]c1ccc(C(F)(F)F)cc1 + [H] (hydrogen atom)	90.0
C-H	[CH2]C(=C)C(N)Cc1ccc(C(F)(F)F)cc1 + [H] (hydrogen atom)	89.4
C-H	C=C(C)[C](N)Cc1ccc(C(F)(F)F)cc1 + [H] (hydrogen atom)	79.2
C-N	C=C(C)[CH]Cc1ccc(C(F)(F)F)cc1 + [NH2] (amino radical)	74.7
C-C	C=C(C)[CH]N + [CH2]c1ccc(C(F)(F)F)cc1	58.9

## C=C(C)C(N)Cc1cccs1

bond	radicals formed	bond dissociation enthalpy (kcal/mol)
C-H	C=C(C)C(N)Cc1cc[c]s1 + [H] (hydrogen atom)	117.5
C-H	C=C(C)C(N)Cc1[c]ccs1 + [H] (hydrogen atom)	115.5
C-H	C=C(C)C(N)Cc1c[c]cs1 + [H] (hydrogen atom)	115.3
C-H	[CH]=C(C)C(N)Cc1cccs1 + [H] (hydrogen atom)	112.1
C-C	[CH2]C(N)C(=C)C + [c]1cccs1	109.7
N-H	C=C(C)C([NH])Cc1cccs1 + [H] (hydrogen atom)	101.4
C-C	C=[C]C(N)Cc1cccs1 + [CH3] (methyl radical)	100.7
C-C	C=[C]C + N[CH]Cc1cccs1	91.4
C-H	[CH2]C(=C)C(N)Cc1cccs1 + [H] (hydrogen atom)	88.2
C-H	C=C(C)C(N)[CH]c1cccs1 + [H] (hydrogen atom)	85.8
C-H	C=C(C)[C](N)Cc1cccs1 + [H] (hydrogen atom)	79.5
C-N	C=C(C)[CH]Cc1cccs1 + [NH2] (amino radical)	75.2
C-C	C=C(C)[CH]N + [CH2]c1cccs1	56.6